# Electron affinities of radicals, calculated (gas phase, 298.15 K, ±2 kJ/mol)

| radical | anion | electron affinity (kJ/mol) |
| --- | --- | --- |
| C=COC([CH]C(=O)O)C=Cc1ccc(OC)cc1 | C=COC(C=Cc1ccc(OC)cc1)[CH-]C(=O)O | 230 |
| [CH2]C(=O)Oc1cccc(C=O)c1 | [CH2-]C(=O)Oc1cccc(C=O)c1 | 237 |
| CCNS(=O)(=O)c1cccc(C[O])c1 | CCNS(=O)(=O)c1cccc(C[O-])c1 | 249 |
| C#Cc1cccc2c1[N]C(CN)=C2 | C#Cc1cccc2cc(CN)[n-]c12 | 267 |
| [C]#Cc1cccc2cc(CN)[nH]c12 | [C-]#Cc1cccc2cc(CN)[nH]c12 | 306 |
| CC[N]S(=O)(=O)c1cccc(CO)c1 | CC[N-]S(=O)(=O)c1cccc(CO)c1 | 315 |
| C=COC(C=Cc1ccc(OC)cc1)CC([O])=O | C=COC(C=Cc1ccc(OC)cc1)CC(=O)[O-] | 356 |
| CC(CC(C)(C)C)OS([O])(=O)=O | CC(CC(C)(C)C)OS(=O)(=O)[O-] | 467 |